## Effects of one substituent (calculated, gas phase, 298.15 K, machine-learned potential, ±2 kJ/mol)

### Bond dissociation enthalpy

substituent	molecule	product	bond dissociation enthalpy (kJ/mol)
4-cyanophenyl	N#Cc1ccc(C(N)CCN)cc1	N#Cc1ccc([CH]N)cc1 + [CH2]CN	294
carbamoyl	NCCC(N)C(N)=O	[CH2]CN + N[CH]C(N)=O	314
chloromethyl	NCCC(N)CCl	[CH2]CN + N[CH]CCl	340
fluoromethyl	NCCC(N)CF	[CH2]CN + N[CH]CF	344
2-oxopropyl	CC(=O)CC(N)CCN	CC(=O)C[CH]N + [CH2]CN	344
H	NCCCN	[CH2]N + [CH2]CN	346
methoxymethyl	COCC(N)CCN	COC[CH]N + [CH2]CN	349
cyanomethyl	N#CCC(N)CCN	N#CC[CH]N + [CH2]CN	354
hydroxymethyl	NCCC(N)CO	[CH2]CN + N[CH]CO	356
methoxy	COC(N)CCN	CO[CH]N + [CH2]CN	363
phenoxy	NCCC(N)Oc1ccccc1	[CH2]CN + N[CH]Oc1ccccc1	371
acetoxy	CC(=O)OC(N)CCN	CC(=O)O[CH]N + [CH2]CN	376

### Deprotonation enthalpy

substituent	molecule	product	deprotonation enthalpy (kJ/mol)
nitro	O=C(CC(F)(F)F)c1cccc([N+](=O)[O-])c1	O=C([CH-]C(F)(F)F)c1cccc([N+](=O)[O-])c1	1402
cyano	N#Cc1cccc(C(=O)CC(F)(F)F)c1	N#Cc1cccc(C(=O)[CH-]C(F)(F)F)c1	1402
trifluoromethyl	O=C(CC(F)(F)F)c1cccc(C(F)(F)F)c1	O=C([CH-]C(F)(F)F)c1cccc(C(F)(F)F)c1	1414
carbamoyl	NC(=O)c1cccc(C(=O)CC(F)(F)F)c1	NC(=O)c1cccc(C(=O)[CH-]C(F)(F)F)c1	1416
acetyl	CC(=O)c1cccc(C(=O)CC(F)(F)F)c1	CC(=O)c1cccc(C(=O)[CH-]C(F)(F)F)c1	1418
bromo	O=C(CC(F)(F)F)c1cccc(Br)c1	O=C([CH-]C(F)(F)F)c1cccc(Br)c1	1421
chloro	O=C(CC(F)(F)F)c1cccc(Cl)c1	O=C([CH-]C(F)(F)F)c1cccc(Cl)c1	1422
mercapto	O=C(CC(F)(F)F)c1cccc(S)c1	O=C([CH-]C(F)(F)F)c1cccc(S)c1	1428
ethynyl	C#Cc1cccc(C(=O)CC(F)(F)F)c1	C#Cc1cccc(C(=O)[CH-]C(F)(F)F)c1	1429
acetoxy	CC(=O)Oc1cccc(C(=O)CC(F)(F)F)c1	CC(=O)Oc1cccc(C(=O)[CH-]C(F)(F)F)c1	1431
vinyl	C=Cc1cccc(C(=O)CC(F)(F)F)c1	C=Cc1cccc(C(=O)[CH-]C(F)(F)F)c1	1436
aminomethyl	NCc1cccc(C(=O)CC(F)(F)F)c1	NCc1cccc(C(=O)[CH-]C(F)(F)F)c1	1439
methoxy	COc1cccc(C(=O)CC(F)(F)F)c1	COc1cccc(C(=O)[CH-]C(F)(F)F)c1	1440
H	O=C(CC(F)(F)F)c1ccccc1	O=C([CH-]C(F)(F)F)c1ccccc1	1441
tert-butyl	CC(C)(C)c1cccc(C(=O)CC(F)(F)F)c1	CC(C)(C)c1cccc(C(=O)[CH-]C(F)(F)F)c1	1442
cyclopropyl	O=C(CC(F)(F)F)c1cccc(C2CC2)c1	O=C([CH-]C(F)(F)F)c1cccc(C2CC2)c1	1442
isopropyl	CC(C)c1cccc(C(=O)CC(F)(F)F)c1	CC(C)c1cccc(C(=O)[CH-]C(F)(F)F)c1	1442
ethyl	CCc1cccc(C(=O)CC(F)(F)F)c1	CCc1cccc(C(=O)[CH-]C(F)(F)F)c1	1443
methyl	Cc1cccc(C(=O)CC(F)(F)F)c1	Cc1cccc(C(=O)[CH-]C(F)(F)F)c1	1444
amino	Nc1cccc(C(=O)CC(F)(F)F)c1	Nc1cccc(C(=O)[CH-]C(F)(F)F)c1	1447